**Computed conformers of NCCCOC[C@H](c1cc2c(s1)CCSC2)[C@@]1(S)CC[C@@H](Cl)CC1 (isolated molecules, atoms numbered as in the SMILES, hydrogens last, machine-learned potential, ±0.004 eV)**

conformer: shape | energy above the lowest (eV)
- 1: H25-N1-C2-C3 47°; N1-C2-C3-C4 -77°; C2-C3-C4-O5 60°; C3-C4-O5-C6 -175°; C4-O5-C6-C7 -73°; C7 on C17 equatorial; S18 on C17 axial; Cl22 on C21 axial; hydrogen bond N1-H···O5 2.22 Å | 0.000
- 2: H25-N1-C2-C3 63°; N1-C2-C3-C4 74°; C2-C3-C4-O5 -68°; C3-C4-O5-C6 176°; C4-O5-C6-C7 -75° | 0.039
- 3: H25-N1-C2-C3 -68°; N1-C2-C3-C4 -64°; C2-C3-C4-O5 180°; C3-C4-O5-C6 -179°; C4-O5-C6-C7 178° | 0.144
- 4: H25-N1-C2-C3 65°; N1-C2-C3-C4 -57°; C2-C3-C4-O5 -56°; C3-C4-O5-C6 -178°; C4-O5-C6-C7 174° | 0.162
- 5: H25-N1-C2-C3 177°; N1-C2-C3-C4 -82°; C2-C3-C4-O5 62°; C3-C4-O5-C6 178°; C4-O5-C6-C7 -162°; hydrogen bond N1-H···O5 2.27 Å | 0.184